Calculated geometry and vibrations (gas phase, Å, at the energy minimum):

**CCCS(=O)(=O)NC, C4H11NO2S**

Frequencies (harmonic, cm-1): 61, 78, 103, 148, 164, 239, 250, 308, 322, 365, 435, 475, 577, 596, 745, 757, 858, 884, 929, 1063, 1084, 1100, 1128, 1148, 1166, 1179, 1249, 1284, 1331, 1372, 1392, 1421, 1435, 1455, 1468, 1501, 1505, 1509, 1519, 1524, 3038, 3053, 3054, 3064, 3096, 3110, 3123, 3126, 3131, 3148, 3580
Zero-point energy: 101.0 kcal/mol
Entropy at 298.15 K (vibrations below 60 cm^-1 counted as 60): 410.5 J/(mol K)
Rotational constants (GHz): 2.667, 1.147, 1.007

19
C4H11NO2S
C -2.3938 -0.1530 -1.5463
C -0.9310 0.1602 -1.2628
C -0.7356 0.6084 0.1749
S 0.9330 1.0528 0.5592
O 1.4317 1.9022 -0.4777
O 0.9507 1.4708 1.9268
N 1.7403 -0.3696 0.4032
C 1.9592 -1.1691 1.6071
H -3.0175 0.7293 -1.4042
H -2.5251 -0.4937 -2.5716
H -2.7646 -0.9348 -0.8829
H -0.3137 -0.7189 -1.4476
H -0.5756 0.9479 -1.9259
H -1.3088 1.5085 0.4030
H -1.0214 -0.1620 0.8925
H 2.5628 -0.2127 -0.1615
H 2.5480 -0.6464 2.3584
H 2.4623 -2.0859 1.3121
H 0.9994 -1.4339 2.0434

**CCCS(=O)(=O)NCC(=O)O, C5H11NO4S**

Frequencies (harmonic, cm-1): 28, 50, 60, 112, 118, 158, 218, 234, 256, 311, 326, 354, 393, 446, 497, 524, 560, 587, 646, 656, 741, 778, 850, 874, 886, 930, 1028, 1063, 1087, 1127, 1151, 1181, 1193, 1249, 1258, 1284, 1326, 1335, 1385, 1399, 1418, 1421, 1454, 1466, 1481, 1501, 1509, 1514, 1821, 3039, 3056, 3066, 3068, 3099, 3114, 3124, 3125, 3128, 3597, 3771
Zero-point energy: 110.7 kcal/mol
Entropy at 298.15 K (vibrations below 60 cm^-1 counted as 60): 462.8 J/(mol K)
Rotational constants (GHz): 1.141, 0.784, 0.536

22
C5H11NO4S
C 0.7502 -1.6158 -2.3382
C 0.7340 -0.2404 -1.6852
C 1.2652 -0.3143 -0.2637
S 1.2691 1.2462 0.5789
O 1.8111 1.0230 1.8817
O 1.8149 2.2175 -0.3104
N -0.2905 1.6885 0.8132
C -1.0891 1.0683 1.8384
C -1.9124 -0.1038 1.3547
O -1.9653 -0.5002 0.2205
O -2.6055 -0.6493 2.3660
H 1.7594 -2.0269 -2.3609
H 0.1131 -2.3111 -1.7920
H 0.3869 -1.5617 -3.3626
H 1.3418 0.4621 -2.2536
H -0.2881 0.1381 -1.6690
H 2.3091 -0.6316 -0.2394
H 0.6864 -1.0034 0.3514
H -0.7625 1.9527 -0.0383
H -0.4321 0.7395 2.6418
H -1.7736 1.7981 2.2722
H -3.1221 -1.3757 1.9946

**CCCS(=O)(=O)NCN, C4H12N2O2S**

Frequencies (harmonic, cm-1): 42, 78, 84, 134, 167, 217, 248, 278, 312, 345, 386, 417, 466, 512, 569, 600, 740, 754, 826, 862, 885, 928, 965, 1036, 1063, 1086, 1127, 1132, 1177, 1227, 1249, 1284, 1330, 1372, 1391, 1396, 1407, 1421, 1448, 1457, 1494, 1505, 1509, 1519, 1671, 3039, 3053, 3062, 3084, 3095, 3111, 3124, 3125, 3136, 3518, 3579, 3608
Zero-point energy: 112.4 kcal/mol
Entropy at 298.15 K (vibrations below 60 cm^-1 counted as 60): 427.9 J/(mol K)
Rotational constants (GHz): 2.468, 0.826, 0.737

21
C4H12N2O2S
C -2.4945 -0.7682 -1.9672
C -1.0787 -0.3137 -1.6391
C -1.0585 0.5414 -0.3842
S 0.5539 1.1272 0.0492
O 0.3987 1.9245 1.2299
O 1.1767 1.6612 -1.1219
N 1.3701 -0.2413 0.4294
C 1.5017 -0.6234 1.8463
N 2.3897 0.1490 2.6697
H -2.5067 -1.3780 -2.8686
H -2.9149 -1.3614 -1.1552
H -3.1509 0.0860 -2.1318
H -0.6632 0.2629 -2.4646
H -0.4308 -1.1781 -1.4914
H -1.4309 0.0030 0.4885
H -1.6530 1.4489 -0.5005
H 2.2108 -0.3085 -0.1265
H 0.5038 -0.5784 2.2757
H 1.8217 -1.6628 1.8519
H 3.3444 0.0888 2.3455
H 2.1105 1.1209 2.6648

**CCCS(=O)(=O)NCS, C4H11NO2S2**

Frequencies (harmonic, cm-1): 32, 74, 81, 98, 146, 226, 250, 271, 310, 333, 347, 388, 471, 485, 574, 595, 704, 753, 766, 794, 873, 900, 926, 1049, 1063, 1085, 1096, 1123, 1181, 1247, 1255, 1279, 1331, 1333, 1384, 1389, 1421, 1443, 1458, 1479, 1505, 1510, 1518, 2706, 3039, 3057, 3066, 3089, 3097, 3116, 3126, 3132, 3152, 3558
Zero-point energy: 101.0 kcal/mol
Entropy at 298.15 K (vibrations below 60 cm^-1 counted as 60): 438.1 J/(mol K)
Rotational constants (GHz): 2.802, 0.562, 0.539

20
C4H11NO2S2
C -2.6681 -1.1184 -1.4512
C -1.2576 -0.5517 -1.5323
C -0.8343 0.0461 -0.1980
S 0.8191 0.6690 -0.2800
O 0.8372 1.8100 -1.1388
O 1.6845 -0.4480 -0.5185
N 1.0709 1.2357 1.2453
C 1.7982 0.4012 2.1851
S 3.6072 0.4847 2.0770
H -3.3872 -0.3471 -1.1763
H -2.9724 -1.5338 -2.4097
H -2.7267 -1.9129 -0.7073
H -0.5518 -1.3336 -1.8113
H -1.2033 0.2209 -2.2991
H -0.8457 -0.6993 0.5983
H -1.4639 0.8858 0.0932
H 1.3888 2.1951 1.1981
H 1.5507 0.7190 3.1949
H 1.4746 -0.6273 2.0575
H 3.6798 -0.0953 0.8732